**Enthalpies of homolysis (calculated, isolated molecules, 298.15 K, ±0.02 eV)**

**CC(C)(C)C(Br)CC1CCC1**

bond: radicals formed, enthalpy of homolysis (eV)
- C-Br: CC(C)(C)[CH]CC1CCC1 + [Br], 3.101
- C-C: [CH3] + C[C](C)C(Br)CC1CCC1, 3.544
- C-C: C[C](C)C + Br[CH]CC1CCC1, 3.692
- C-C: CC(C)(C)[CH]Br + [CH2]C1CCC1, 3.781
- C-C: [CH2]C(Br)C(C)(C)C + [CH]1CCC1, 3.812
- C-H: CC(C)(C)C(Br)[CH]C1CCC1 + [H], 4.089
- C-H: CC(C)(C)[C](Br)CC1CCC1 + [H], 4.215
- C-H: CC(C)(C)C(Br)C[C]1CCC1 + [H], 4.273
- C-H: CC(C)(C)C(Br)CC1C[CH]C1 + [H], 4.339
- C-H: CC(C)(C)C(Br)CC1[CH]CC1 + [H], 4.358
- C-H: [CH2]C(C)(C)C(Br)CC1CCC1 + [H], 4.440

**CN(C)C1C=CC1**

- C-N: C[N]C + [CH]1C=CC1, 3.106
- C-N: [CH3] + C[N]C1C=CC1, 3.412
- C-H: CN(C)[C]1C=CC1 + [H], 3.613
- C-H: CN(C)C1[CH]C=C1 + [H], 3.954
- C-H: [CH2]N(C)C1C=CC1 + [H], 3.991
- C-H: CN(C)C1[C]=CC1 + [H], 4.804
- C-H: CN(C)C1C=[C]C1 + [H], 4.822

**CP(CN=CC1CCCCOC1)c1cc(F)ncc1[Si](C)(C)C**

- C-P: C[P]c1cc(F)ncc1[Si](C)(C)C + [CH2]N=CC1CCCCOC1, 2.668
- C-N: [CH2]P(C)c1cc(F)ncc1[Si](C)(C)C + [N]=CC1CCCCOC1, 3.138
- C-P: [CH3] + C[Si](C)(C)c1cnc(F)cc1[P]CN=CC1CCCCOC1, 3.299
- C-H: CP(CN=C[C]1CCCCOC1)c1cc(F)ncc1[Si](C)(C)C + [H], 3.547
- C-P: C[P]CN=CC1CCCCOC1 + C[Si](C)(C)c1[c]cc(F)nc1, 3.743
- C-H: CP([CH]N=CC1CCCCOC1)c1cc(F)ncc1[Si](C)(C)C + [H], 3.823
- C-C: [CH]=NCP(C)c1cc(F)ncc1[Si](C)(C)C + [CH]1CCCCOC1, 3.862
- C-Si: C[Si](C)c1cnc(F)cc1P(C)CN=CC1CCCCOC1 + [CH3], 3.988
- C-H: CP(CN=CC1CCC[CH]OC1)c1cc(F)ncc1[Si](C)(C)C + [H], 4.066
- C-H: CP(CN=CC1[CH]OCCCC1)c1cc(F)ncc1[Si](C)(C)C + [H], 4.089
- C-H: CP(CN=CC1C[CH]CCOC1)c1cc(F)ncc1[Si](C)(C)C + [H], 4.168
- C-H: CP(CN=CC1CC[CH]COC1)c1cc(F)ncc1[Si](C)(C)C + [H], 4.173
- C-H: CP(CN=[C]C1CCCCOC1)c1cc(F)ncc1[Si](C)(C)C + [H], 4.218
- C-H: CP(CN=CC1[CH]CCCOC1)c1cc(F)ncc1[Si](C)(C)C + [H], 4.243
- C-H: [CH2]P(CN=CC1CCCCOC1)c1cc(F)ncc1[Si](C)(C)C + [H], 4.245
- C-H: [CH2][Si](C)(C)c1cnc(F)cc1P(C)CN=CC1CCCCOC1 + [H], 4.393
- C-Si: CP(CN=CC1CCCCOC1)c1[c]cnc(F)c1 + C[Si](C)C, 4.514
- C-H: CP(CN=CC1CCCCOC1)c1cc(F)n[c]c1[Si](C)(C)C + [H], 4.638
- C-H: CP(CN=CC1CCCCOC1)c1[c]c(F)ncc1[Si](C)(C)C + [H], 4.904
- C-F: CP(CN=CC1CCCCOC1)c1c[c]ncc1[Si](C)(C)C + [F], 5.481